## Bonds broken and formed, calculated (gas phase, 298.15 K, bond dissociation enthalpies in kJ/mol, from a machine-learned potential, ±3 kJ/mol)

COC(=O)C(N)C(=O)NCCc1ccccc1 + ClCl → Cl + COC(=O)C(N)C(=O)NCCc1ccc(Cl)cc1: ΔH -114.8 kJ/mol
  broken: H-C in COC(=O)C(N)C(=O)NCCc1ccccc1 472.4, Cl-Cl in ClCl 242.0
  formed: H-Cl in Cl 431.1, C-Cl in COC(=O)C(N)C(=O)NCCc1ccc(Cl)cc1 398.1